**Geometry and vibrations of CC[C@@]1(OC(F)(F)F)C[C@H]2CCC[C@@H](C(F)(F)NN)[C@H]2C[C@H]1Cl, C14H22ClF5N2O, calculated (isolated molecules, Å, at the energy minimum)**

Vibrational wavenumbers, cm⁻¹: 20, 50, 56, 65, 98, 119, 124, 143, 148, 154, 159, 185, 192, 216, 231, 246, 253, 267, 276, 283, 307, 312, 333, 338, 354, 401, 418, 438, 462, 475, 497, 506, 549, 560, 596, 601, 622, 629, 657, 680, 693, 717, 776, 785, 790, 804, 817, 860, 878, 906, 918, 932, 955, 967, 981, 985, 1000, 1009, 1028, 1060, 1080, 1094, 1114, 1115, 1123, 1127, 1149, 1157, 1166, 1180, 1190, 1206, 1217, 1232, 1238, 1252, 1280, 1290, 1294, 1299, 1308, 1317, 1329, 1332, 1338, 1348, 1351, 1360, 1369, 1380, 1386, 1391, 1403, 1409, 1420, 1425, 1429, 1479, 1487, 1496, 1499, 1503, 1512, 1514, 1519, 1519, 1684, 3010, 3017, 3027, 3034, 3051, 3054, 3056, 3060, 3077, 3085, 3094, 3104, 3108, 3113, 3120, 3126, 3133, 3141, 3154, 3489, 3503, 3600
Zero-point energy: 971.0 kJ/mol
Entropy at 298.15 K (vibrations below 60 cm^-1 counted as 60): 638.6 J/(mol K)
Rotational constants (GHz): 0.336, 0.196, 0.150

45
C14H22ClF5N2O
H 3.291 -2.300 1.998
C 1.588 -0.318 1.053
C 1.272 -1.451 0.079
H 2.051 -3.321 -0.612
C 1.472 2.161 0.462
H -3.806 -0.682 -1.459
N -3.623 0.803 -0.106
N -3.302 -0.487 -0.603
H 3.447 -3.898 1.283
F -1.764 -3.199 0.728
C 2.772 -3.053 1.408
C 0.592 3.403 0.391
H -0.321 2.977 -1.515
C -0.561 0.681 0.088
C -2.765 1.822 -0.621
H -1.271 4.042 -0.497
H 0.261 3.673 1.399
O 0.029 -2.022 0.633
H -1.096 -0.373 -1.688
C -1.411 1.961 0.053
H -1.152 -0.074 0.598
F -0.717 -3.159 -1.153
H 1.910 -3.397 1.975
H 0.029 0.925 -1.998
H 1.166 4.248 0.009
C -0.555 -3.127 0.177
C 0.689 0.937 0.944
Cl 2.443 -0.143 -2.003
H 2.629 -0.035 0.887
H 0.737 -1.691 -2.002
F -3.463 2.979 -0.431
F -2.620 1.711 -1.984
H 1.529 -0.738 2.056
H -4.577 1.076 -0.315
C -0.212 0.126 -1.300
F 0.091 -4.255 0.500
C 0.944 -0.883 -1.311
H 3.235 -2.052 -0.437
H 1.897 1.962 -0.523
C 2.371 -2.508 0.042
H 2.314 2.332 1.137
C -0.632 3.160 -0.485
H -3.566 -1.164 0.097
H -1.675 2.179 1.093
H 0.329 1.171 1.952